## Computed enthalpies of isomers (isolated molecules, 298.15 K)

### C7H10O6 (±2 kJ/mol)

isomer: ΔH relative to the lowest isomer listed (kJ/mol)
COC(=O)[C@@H](O)C(=O)COC(C)=O: 95
CC(=O)OCC(=O)[C@@H](O)OC(C)=O: 60
COC(=O)CC(=O)C[C@@H](O)C(=O)O: 53
COC(=O)CC(=O)[C@@H](O)CC(=O)O: 45
CC(=O)OCC(=O)C[C@@H](O)C(=O)O: 41
O=C(O)CC(=O)OC(=O)CCCO: 36
O=C(O)CCC(=O)OC(=O)CCO: 13
O=C(O)CC(=O)C[C@@H](O)CC(=O)O: 0

### C10H18N6O (±3 kJ/mol)

CN[C@@]1(NO)C[C@H](N(C)C)Cc2ncnnc21: 234
CON[C@@H]1CC[C@@H]2NCc3[nH]nnc3[C@@]21CN: 207
C=C[C@@H]1CC[C@H]([C@H](CO)Nc2nc(N)n[nH]2)N1: 0

### C18H37N2O2PS (±1.4 kJ/mol)

CN(C[C@@H](N)[C@@]1(O)CCC[C@H](O)S1)[C@H]1CCCCC[C@H](P(C)C)C1: 2
CN(C[C@@H](N)[C@]1(O)CCC[C@@H](O)S1)[C@@H]1CCCCC[C@H](P(C)C)C1: 0

### C10H10N4O2S2 (±3 kJ/mol)

CS/C(=C/O)c1nnc(Sc2cocn2)nc1C: 201
O=C(O)N[C@@H](CSc1ccccn1)c1cnns1: 5
O=C(O)C[C@@H](Sc1ccccn1)Sc1nc[nH]n1: 0

### C11H18O2 (±1 kJ/mol)

C=C(CO/C=C\C(C)=O)C(C)(C)C: 8
C=C(CO/C=C/C(C)=O)C(C)(C)C: 0

### C10H17NO2 (±2 kJ/mol)

C#C[C@@H]1CC[C@](O)(OCC)CNC1: 291
C[C@@H]1CC[C@H]2[C@@H]1CCC[C@H]2[N+](=O)[O-]: 286
C1CC[C@@]23OCCCN[C@@H]2[C@H]3OC1: 285
O/N=C/[C@@]12CCCC[C@@H]1CCCO2: 230
C(=N\C1CCOCC1)/[C@@H]1CCCO1: 202
CC(=O)[C@@H]1C[C@H]2CCNCC[C@@H]2O1: 135
CC(=O)[C@@]12CCNC[C@@H]1COCC2: 127
CO[C@@]12CCCC[C@@H]1C[C@@H](C=O)N2: 121
O=C[C@@H]1CC[C@]2(O)CCNCC[C@@H]12: 113
CC(=O)N[C@@H]1CC[C@@H]2CCC[C@@H]2O1: 33
NC(=O)[C@@H]1OCC[C@@H]2CCCC[C@H]21: 8
O=C(O)[C@@]12CCCC[C@H]1CCNC2: 0